# Reaction thermochemistry (computed, isolated molecules, 298.15 K, ±3 kJ/mol)

reaction: type | reaction enthalpy (kJ/mol) | Gibbs energy of reaction (kJ/mol)
FC(F)(F)C1CCC(Br)C1 + C = CC1CCC(Br)C1 + FC(F)F: exchange of groups with methane | 44.1 | 34.8
FC(F)(F)C1CCC(Br)C1 + Cl = FC(F)(F)C1CCC(Cl)C1 + Br: exchange of bromine for chlorine | 7.7 | 7.3
FC(F)(F)C1CCC(Br)C1 + ClCl = FC(F)(F)C1CC(Br)CC1Cl + Cl: chlorination of a saturated carbon | -115.2 | -113.1
FC(F)(F)C1CCC(Br)C1 = FC(F)(F)C1C=CCC1 + Br: loss of hydrogen bromide | 70.6 | 24.2
FC(F)(F)C1CCC(Br)C1 = FC(F)(F)C1CC=CC1 + Br: loss of hydrogen bromide | 69.4 | 22.4
FC(F)(F)C1CCC(Br)C1 + N = NC1CCC(C(F)(F)F)C1 + Br: exchange of bromine for amino | 18.8 | 20.8
FC(F)(F)C1CCC(Br)C1 + ClCl = FC(F)(F)C1(Cl)CCC(Br)C1 + Cl: chlorination of a saturated carbon | -105.7 | -102.5
FC(F)(F)C1CCC(C(F)(F)F)C1 + ClCl = FC(F)(F)C1CCC(Cl)(C(F)(F)F)C1 + Cl: chlorination of a saturated carbon | -116.0 | -113.5
FC(F)(F)C1CCC(C(F)(F)F)C1 + C = CC1CCC(C(F)(F)F)C1 + FC(F)F: exchange of groups with methane | 36.9 | 27.2
FC(F)(F)C1CCC(C(F)(F)F)C1 + ClCl = FC(F)(F)C1CC(Cl)C(C(F)(F)F)C1 + Cl: chlorination of a saturated carbon | -121.3 | -119.9
FC1CCC(C(F)(F)F)C1 + C = CC1CCC(F)C1 + FC(F)F: exchange of groups with methane | 42.9 | 33.8
FC1CCC(C(F)(F)F)C1 + ClCl = FC1(Cl)CCC(C(F)(F)F)C1 + Cl: chlorination of a saturated carbon | -130.3 | -126.9
FC1CCC(C(F)(F)F)C1 + ClCl = FC1CC(Cl)C(C(F)(F)F)C1 + Cl: chlorination of a saturated carbon | -113.4 | -111.3